Interaction energies, computed (isolated molecules, molecules kept rigid in the shapes that they have in contact, zero with the same shapes far apart, from a machine-learned potential, ±0.1 kcal/mol)

Brn1cccc1 and 2-pyridone, O=c1cccc[nH]1, Br···C

| distance (Å) | interaction energy (kcal/mol) |
| --- | --- |
| 3.33 | -4.6 |
| 3.53 | -7.4 |
| 3.73 | -8.0 |
| 3.93 | -7.6 |
| 4.13 | -6.8 |
| 4.43 | -5.4 |
| 4.73 | -4.1 |
| 5.23 | -2.6 |
| 5.73 | -1.6 |
| 6.73 | -0.7 |
| 7.73 | -0.3 |
| 9.73 | -0.1 |

CC(=N)C1CC1 and acetone, CC(C)=O, C···C

| distance (Å) | interaction energy (kcal/mol) |
| --- | --- |
| 2.87 | -2.7 |
| 3.07 | -5.5 |
| 3.27 | -6.1 |
| 3.47 | -5.8 |
| 3.67 | -5.1 |
| 3.97 | -4.0 |
| 4.27 | -3.0 |
| 4.77 | -1.9 |
| 5.27 | -1.2 |
| 6.27 | -0.6 |
| 7.27 | -0.3 |
| 9.27 | -0.1 |